Calculated proton affinities (gas phase, 298.15 K, machine-learned potential, ±2 kJ/mol)

C=NOC(=O)CC1CO1

ion formed	atom	proton affinity (kJ/mol)
C=NOC(=[OH+])CC1CO1	O	868.2
C=[NH+]OC(=O)CC1CO1	N	852.9
C=N[OH+]C(=O)CC1CO1	O	778.6

C=NOC(=O)CCC

ion formed	atom	proton affinity (kJ/mol)
C=NOC(=[OH+])CCC	O	857.6
C=[NH+]OC(=O)CCC	N	857.5